Calculated bonds broken and formed (isolated molecules, 298.15 K, bond dissociation enthalpies in kcal/mol, ±0.6 kcal/mol)

CC(C)(C)N1CCN(Br)CC1 + ammonia, N -> CC(C)(C)N + BrN1CCNCC1; broken C-N in CC(C)(C)N1CCN(Br)CC1 76.9, N-H in ammonia, N 107.2; formed C-N in CC(C)(C)N 85.8, N-H in BrN1CCNCC1 94.2; ΔH 184.1 - 180.0 = 4.1 kcal/mol

CC(C)(C)N1CCN(C(=O)O)CC1 + methane, C -> CN1CCN(C(C)(C)C)CC1 + formic acid, O=CO; broken N-C in CC(C)(C)N1CCN(C(=O)O)CC1 97.6, C-H in methane, C 104.7; formed N-C in CN1CCN(C(C)(C)C)CC1 80.7, C-H in formic acid, O=CO 98.4; ΔH 202.3 - 179.1 = 23.2 kcal/mol

CC(C)(C)N1CCN(C(F)(F)F)CC1 + hydrogen bromide, Br -> CC(C)(C)N1CCN(Br)CC1 + fluoroform, FC(F)F; broken N-C in CC(C)(C)N1CCN(C(F)(F)F)CC1 97.7, Br-H in hydrogen bromide, Br 87.2; formed N-Br in CC(C)(C)N1CCN(Br)CC1 49.1, C-H in fluoroform, FC(F)F 106.6; ΔH 184.9 - 155.7 = 29.2 kcal/mol

CC(C)(C)N1CCN(S(C)(=O)=O)CC1 + bromine, BrBr -> CC(C)(C)Br + CS(=O)(=O)N1CCN(Br)CC1; broken C-N in CC(C)(C)N1CCN(S(C)(=O)=O)CC1 77.5, Br-Br in bromine, BrBr 46.0; formed C-Br in CC(C)(C)Br 71.1, N-Br in CS(=O)(=O)N1CCN(Br)CC1 48.1; ΔH 123.5 - 119.2 = 4.3 kcal/mol